## Conformers, computed (isolated molecules, atoms numbered as in the SMILES, hydrogens last, from a machine-learned potential, ±0.1 kcal/mol)

### C=C(C)[C@@H]1CNC1=O

| conformer | shape | ΔE (kcal/mol) |
| --- | --- | --- |
| 1 | C1-C2-C4-C5 -125° | 0.00 |
| 2 | C1-C2-C4-C5 -14° | 0.09 |
| 3 | C1-C2-C4-C5 109° | 0.26 |

### N#CCCCCCCc1ccccc1

| conformer | shape | ΔE (kcal/mol) |
| --- | --- | --- |
| 1 | C2-C3-C4-C5 61°; C3-C4-C5-C6 -173°; C4-C5-C6-C7 177°; C5-C6-C7-C8 -61°; C6-C7-C8-C9 -55° | 0.00 |
| 2 | C2-C3-C4-C5 -62°; C3-C4-C5-C6 173°; C4-C5-C6-C7 -58°; C5-C6-C7-C8 -52°; C6-C7-C8-C9 -56° | 0.46 |
| 3 | C2-C3-C4-C5 -62°; C3-C4-C5-C6 -179°; C4-C5-C6-C7 -176°; C5-C6-C7-C8 -62°; C6-C7-C8-C9 -58° | 0.59 |
| 4 | C2-C3-C4-C5 59°; C3-C4-C5-C6 65°; C4-C5-C6-C7 180°; C5-C6-C7-C8 -178°; C6-C7-C8-C9 -60° | 0.62 |
| 5 | C2-C3-C4-C5 -178°; C3-C4-C5-C6 -65°; C4-C5-C6-C7 -176°; C5-C6-C7-C8 -179°; C6-C7-C8-C9 62° | 0.93 |

### Nc1cc([N+](=O)[O-])cc(Cc2ccccc2)n1

| conformer | shape | ΔE (kcal/mol) |
| --- | --- | --- |
| 1 | H18-N1-C2-C3 -26°; C3-C4-N5-O6 0°; C8-C9-C10-C11 100°; C9-C10-C11-C12 90° | 0.00 |
| 2 | H18-N1-C2-C3 164°; C3-C4-N5-O6 -1°; C8-C9-C10-C11 68°; C9-C10-C11-C12 67° | 0.16 |
| 3 | H18-N1-C2-C3 -165°; C3-C4-N5-O6 4°; C8-C9-C10-C11 69°; C9-C10-C11-C12 68° | 0.18 |

### NCC=C=CCc1ccncc1

| conformer | shape | ΔE (kcal/mol) |
| --- | --- | --- |
| 1 | H13-N1-C2-C3 176°; N1-C2-C3-C4 121°; C4-C5-C6-C7 13°; C5-C6-C7-C8 84° | 0.00 |
| 2 | H13-N1-C2-C3 59°; N1-C2-C3-C4 1°; C4-C5-C6-C7 -115°; C5-C6-C7-C8 -106° | 0.88 |
| 3 | H13-N1-C2-C3 177°; N1-C2-C3-C4 122°; C4-C5-C6-C7 114°; C5-C6-C7-C8 110° | 1.33 |
| 4 | H13-N1-C2-C3 -57°; N1-C2-C3-C4 2°; C4-C5-C6-C7 70°; C5-C6-C7-C8 -96° | 1.35 |
| 5 | H13-N1-C2-C3 -66°; N1-C2-C3-C4 124°; C4-C5-C6-C7 -113°; C5-C6-C7-C8 -94° | 1.35 |